Calculated forces (±0.009 eV/Å), one bond to hydrogen stretched or pressed. Atoms in the order of the SMILES, hydrogens last

molecule,bond,relaxed length (Å),length (Å),"force on H, away from its neighbour (eV/Å)",energy above the relaxed shape (eV)
O/N=C(\COC(F)(F)F)B(O)O,C4–H15,1.087,0.956,6.499,0.374